**Vibrations (calculated, gas phase, harmonic)**

CN[C@H]1C[C@@H]2CNCCS[C@@]21B(O)O, C8H17BN2O2S

Frequencies (harmonic, cm-1): 74, 100, 127, 139, 144, 155, 193, 208, 251, 257, 264, 288, 313, 343, 388, 418, 452, 488, 514, 543, 551, 579, 669, 686, 731, 810, 818, 844, 851, 879, 910, 919, 943, 966, 1003, 1022, 1024, 1040, 1057, 1085, 1095, 1136, 1148, 1149, 1182, 1189, 1212, 1213, 1231, 1245, 1262, 1281, 1296, 1316, 1346, 1358, 1366, 1382, 1400, 1423, 1434, 1459, 1466, 1473, 1477, 1494, 1496, 1502, 1506, 1529, 2961, 2972, 2991, 3015, 3055, 3055, 3066, 3068, 3078, 3079, 3113, 3125, 3129, 3464, 3526, 3550, 3846
Zero-point energy: 701 kJ/mol
Entropy at 298.15 K (vibrations below 60 cm^-1 counted as 60): 480.9 J/(mol K)
Rotational constants (GHz): 0.949, 0.505, 0.445

CS(=O)(=O)c1cccc(S(=O)(=O)NCCN)c1, C9H14N2O4S2

Frequencies (harmonic, cm-1): 17, 26, 38, 42, 99, 105, 118, 159, 191, 203, 223, 251, 262, 269, 276, 314, 328, 335, 368, 426, 435, 456, 486, 498, 533, 548, 584, 617, 636, 682, 699, 769, 806, 820, 830, 892, 930, 939, 962, 976, 978, 991, 1012, 1013, 1018, 1104, 1106, 1110, 1141, 1145, 1183, 1184, 1196, 1210, 1276, 1302, 1335, 1336, 1354, 1363, 1381, 1393, 1423, 1438, 1446, 1460, 1462, 1501, 1511, 1521, 1627, 1633, 1662, 3021, 3036, 3060, 3089, 3102, 3166, 3176, 3198, 3211, 3211, 3218, 3510, 3514, 3604
Zero-point energy: 634 kJ/mol
Entropy at 298.15 K (vibrations below 60 cm^-1 counted as 60): 561.5 J/(mol K)
Rotational constants (GHz): 0.652, 0.212, 0.192

COC(=O)c1c(C(F)(F)F)c[nH]c1NO, C7H7F3N2O3

Frequencies (harmonic, cm-1): 52, 63, 74, 105, 117, 129, 154, 169, 205, 219, 283, 319, 328, 363, 389, 398, 420, 472, 540, 565, 577, 644, 675, 700, 727, 766, 786, 806, 825, 905, 995, 1011, 1042, 1100, 1139, 1185, 1186, 1187, 1201, 1236, 1302, 1350, 1380, 1397, 1421, 1461, 1490, 1497, 1508, 1564, 1610, 1631, 1734, 3067, 3149, 3183, 3292, 3491, 3681, 3820
Zero-point energy: 401 kJ/mol
Entropy at 298.15 K (vibrations below 60 cm^-1 counted as 60): 498.6 J/(mol K)
Rotational constants (GHz): 0.783, 0.511, 0.329

Cc1ccc2c(C=O)c[nH]c2c1, C10H9NO

Frequencies (harmonic, cm-1): 69, 92, 133, 142, 238, 252, 289, 362, 425, 432, 456, 462, 500, 608, 628, 633, 723, 770, 772, 825, 834, 842, 863, 949, 985, 1012, 1024, 1064, 1102, 1117, 1159, 1186, 1260, 1278, 1314, 1366, 1387, 1418, 1420, 1445, 1482, 1492, 1504, 1550, 1580, 1621, 1679, 1733, 2917, 3038, 3104, 3125, 3175, 3177, 3219, 3254, 3683
Zero-point energy: 438 kJ/mol
Entropy at 298.15 K (vibrations below 60 cm^-1 counted as 60): 413.4 J/(mol K)
Rotational constants (GHz): 1.979, 0.681, 0.508

c1ncnc(CC[C@H]2CCC[C@H]3SCCC[C@H]23)n1, C14H21N3S

Frequencies (harmonic, cm-1): 20, 28, 34, 62, 119, 128, 158, 161, 200, 262, 292, 312, 331, 348, 348, 354, 397, 398, 406, 450, 491, 520, 533, 552, 623, 702, 705, 770, 782, 811, 820, 842, 862, 867, 893, 908, 926, 951, 971, 982, 993, 1009, 1011, 1034, 1044, 1045, 1071, 1097, 1102, 1111, 1122, 1129, 1153, 1160, 1172, 1182, 1188, 1213, 1229, 1251, 1261, 1269, 1292, 1301, 1310, 1312, 1325, 1334, 1346, 1359, 1373, 1378, 1381, 1386, 1388, 1391, 1402, 1411, 1424, 1470, 1471, 1483, 1486, 1489, 1493, 1494, 1502, 1505, 1587, 1612, 2971, 2987, 2996, 3004, 3009, 3021, 3026, 3026, 3034, 3034, 3067, 3075, 3077, 3081, 3090, 3092, 3104, 3113, 3139, 3187, 3190
Zero-point energy: 892 kJ/mol
Entropy at 298.15 K (vibrations below 60 cm^-1 counted as 60): 533.9 J/(mol K)
Rotational constants (GHz): 0.700, 0.210, 0.191

c1ncnc(CC[C@H]2CCC[C@H]3SCCC[C@@H]23)n1, C14H21N3S

Frequencies (harmonic, cm-1): 26, 49, 60, 82, 100, 129, 171, 187, 204, 213, 255, 266, 330, 339, 348, 352, 372, 418, 457, 484, 511, 536, 557, 607, 650, 702, 708, 718, 774, 783, 805, 812, 838, 866, 892, 910, 921, 947, 965, 970, 986, 1009, 1012, 1030, 1045, 1049, 1064, 1088, 1098, 1106, 1125, 1140, 1155, 1160, 1181, 1186, 1196, 1215, 1237, 1249, 1266, 1283, 1287, 1293, 1306, 1309, 1327, 1335, 1339, 1357, 1368, 1374, 1376, 1383, 1389, 1393, 1412, 1418, 1424, 1469, 1475, 1481, 1484, 1494, 1500, 1501, 1504, 1516, 1584, 1611, 2993, 3024, 3026, 3028, 3034, 3037, 3044, 3046, 3048, 3051, 3062, 3066, 3075, 3078, 3087, 3095, 3108, 3109, 3115, 3185, 3188
Zero-point energy: 894 kJ/mol
Entropy at 298.15 K (vibrations below 60 cm^-1 counted as 60): 531.4 J/(mol K)
Rotational constants (GHz): 0.614, 0.308, 0.239